**Heats of reaction (calculated, gas phase, 298.15 K, ±2 to 4 kJ/mol)**

reaction	type	heat of reaction (kJ/mol)
C#CCC(C)(N)O + C (methane) ⇌ C#CC (propyne) + CC(C)(N)O	exchange of groups with methane	16.0
C#CCC(C)(N)O ⇌ C#CCC(=C)N + O (water)	loss of water	64.0
C#CCC(N)(O)CC ⇌ C#CC=C(N)CC + O (water)	loss of water	30.7
C#CCC(N)(O)CC ⇌ C#CCC(N)=CC + O (water)	loss of water	57.2
C#CCC(N)(O)CCl + ClCl (chlorine) ⇌ C#CC(Cl)C(N)(O)CCl + Cl (hydrogen chloride)	chlorination of a saturated carbon	-102.5
C#CCC(N)(O)CCl ⇌ C#CC=C(N)CCl + O (water)	loss of water	29.2
C#CCC(N)(O)CS(C)(=O)=O + ClCl (chlorine) ⇌ C#CCC(N)(O)CS(=O)(=O)CCl + Cl (hydrogen chloride)	chlorination of a saturated carbon	-93.0
C#CCC(N)(O)CS(C)(=O)=O ⇌ C#CCC(N)=CS(C)(=O)=O + O (water)	loss of water	43.6
C#CCC(N)(O)S(C)=O + C (methane) ⇌ C#C (acetylene) + CCC(N)(O)S(C)=O	exchange of groups with methane	33.4
C#CCC(N)(O)S(C)=O ⇌ C#CC=C(N)S(C)=O + O (water)	loss of water	39.8
C#CCCC(N)(O)c1ccc([N+](=O)[O-])cc1 + O[N+](=O)[O-] (nitric acid) ⇌ C#CCCC(N)(O)c1ccc([N+](=O)[O-])cc1[N+](=O)[O-] + O (water)	nitration of the aromatic ring with nitric acid	-87.0
C#CCCC(N)(O)c1ccc([N+](=O)[O-])cc1 + ClCl (chlorine) ⇌ C#CCC(Cl)C(N)(O)c1ccc([N+](=O)[O-])cc1 + Cl (hydrogen chloride)	chlorination of a saturated carbon	-120.0
C=C(C)C(N)(O)CC#N + Br (hydrogen bromide) ⇌ CC(CBr)C(N)(O)CC#N	addition of hydrogen bromide to the C=C bond	-59.2
C=C(C)C(N)(O)CC#N + Cl (hydrogen chloride) ⇌ CC(C)(Cl)C(N)(O)CC#N	addition of hydrogen chloride to the C=C bond	-72.2
C=C(C)C(N)(O)CC(C)=O + O (water) ⇌ CC(=O)CC(N)(O)C(C)(C)O	addition of water to the C=C bond	-65.6
C=C(C)C(N)(O)CC(C)=O + Cl (hydrogen chloride) ⇌ CC(=O)CC(N)(O)C(C)CCl	addition of hydrogen chloride to the C=C bond	-52.1
C=C(C)C(N)(O)Cc1ccc(C#N)cc1 + O (water) ⇌ CC(C)(O)C(N)(O)Cc1ccc(C#N)cc1	addition of water to the C=C bond	-60.7
C=C(C)C(N)(O)Cc1ccc(C#N)cc1 + ClCl (chlorine) ⇌ C=C(C)C(N)(O)Cc1ccc(C#N)cc1Cl + Cl (hydrogen chloride)	chlorination of the aromatic ring	-117.0
C=C(C)CC(N)(O)Br + Cl (hydrogen chloride) ⇌ C=C(C)CC(N)(O)Cl + Br (hydrogen bromide)	exchange of bromine for chlorine	1.7
C=C(C)CC(N)(O)Br + ClCl (chlorine) ⇌ C=C(C)C(Cl)C(N)(O)Br + Cl (hydrogen chloride)	chlorination of a saturated carbon	-109.5
C=C(C)CC(N)(O)C(=O)O + BrBr (bromine) ⇌ CC(Br)(CBr)CC(N)(O)C(=O)O	addition of bromine to the C=C bond	-111.1
C=C(C)CC(N)(O)C(=O)O ⇌ C=C(C)CC(N)O + O=C=O (carbon dioxide)	loss of carbon dioxide	-24.6
C=C(C)CC(N)O + C (methane) ⇌ C=C(C)C (isobutene) + CC(N)O	exchange of groups with methane	13.4
C=C(C)CC(N)O + ClCl (chlorine) ⇌ C=C(C)C(Cl)C(N)O + Cl (hydrogen chloride)	chlorination of a saturated carbon	-123.5